**Geometry (computed, gas phase, Å, at the energy minimum)**

51
C17H30N2O2
H -2.885 -4.455 -2.013
C -1.156 -3.304 -1.519
C -2.415 -3.531 -2.353
H 2.623 -1.153 -1.264
H 0.043 0.008 -0.114
C 1.913 2.274 0.982
H -2.077 -0.904 -0.441
H 1.916 -1.231 1.219
H -2.991 -1.483 -2.641
H -0.632 -2.691 0.495
H -0.932 2.056 -0.778
H 0.472 0.692 3.112
O 0.835 -2.043 -1.390
H 0.935 4.729 0.286
C -0.261 -2.246 -2.135
H -2.822 -1.609 1.001
C -3.412 -2.393 -2.194
H -0.552 -4.215 -1.506
H -1.978 -3.832 0.390
H 2.215 5.069 2.236
H 2.466 2.825 0.210
C 1.534 4.225 2.333
C 0.465 2.703 0.811
C 0.532 4.184 1.142
H 2.885 0.598 0.044
C 0.133 2.118 -0.551
C 1.946 0.800 0.564
H -0.337 -0.326 1.927
H -4.441 -1.504 -0.678
H 3.384 3.015 2.432
C 1.749 -1.016 -1.893
H 0.578 -1.057 3.237
N -3.726 -2.212 -0.778
C 1.831 -0.243 1.681
H -0.428 4.629 1.397
H -0.139 2.199 1.574
N 1.264 0.312 -1.803
C 0.789 0.721 -0.483
C 2.310 2.871 2.323
C -1.526 -2.953 -0.071
H -2.151 -3.646 -3.403
C -2.538 -1.819 -0.030
H -4.332 -2.634 -2.724
C 0.564 -0.225 2.533
H 1.977 -1.251 -2.929
H 2.698 -0.138 2.338
H 1.981 2.239 3.148
H 1.006 4.354 3.276
H 0.539 0.449 -2.495
O -0.474 -1.663 -3.172
H 0.620 2.703 -1.334
SMILES: CC[C@@H]1[C@@H]2CCC[C@H]2C[C@H]1NCOC(=O)C1CCNCC1